Computed effects of one substituent (gas phase, 298.15 K, machine-learned potential, ±2 kJ/mol):

**Deprotonation enthalpy**

substituent: molecule | product | deprotonation enthalpy (kJ/mol)
- fluoro: CC(=O)CCC(=O)OC(C)CF | CC(=O)C[CH-]C(=O)OC(C)CF | 1498.4
- 2-thienyl: CC(=O)CCC(=O)OC(C)Cc1cccs1 | CC(=O)C[CH-]C(=O)OC(C)Cc1cccs1 | 1501.2
- tert-butyl: CC(=O)CCC(=O)OC(C)CC(C)(C)C | CC(=O)C[CH-]C(=O)OC(C)CC(C)(C)C | 1504.0
- benzyl: CC(=O)CCC(=O)OC(C)CCc1ccccc1 | CC(=O)C[CH-]C(=O)OC(C)CCc1ccccc1 | 1507.1
- H: CC(=O)CCC(=O)OC(C)C | CC(=O)C[CH-]C(=O)OC(C)C | 1514.2
- hydroxymethyl: CC(=O)CCC(=O)OC(C)CCO | CC(=O)C[CH-]C(=O)OC(C)CCO | 1516.4
- 2-oxopropyl: CC(=O)CCC(=O)OC(C)CCC(C)=O | CC(=O)C[CH-]C(=O)OC(C)CCC(C)=O | 1520.6

**Proton affinity**

substituent: molecule | product | proton affinity (kJ/mol)
- azido: [N-]=[N+]=Nc1ncccc1C1CC1 | [N-]=[N+]=Nc1[nH+]cccc1C1CC1 | 926.6
- cyanomethyl: N#CCc1ncccc1C1CC1 | N#CCc1[nH+]cccc1C1CC1 | 931.5
- formyl: O=Cc1ncccc1C1CC1 | O=Cc1[nH+]cccc1C1CC1 | 935.6
- phosphonooxy: O=P(O)(O)Oc1ncccc1C1CC1 | O=P(O)(O)Oc1[nH+]cccc1C1CC1 | 936.9
- mercapto: Sc1ncccc1C1CC1 | Sc1[nH+]cccc1C1CC1 | 939.1
- hydroxy: Oc1ncccc1C1CC1 | Oc1[nH+]cccc1C1CC1 | 940.5
- azidocarbonyl: [N-]=[N+]=NC(=O)c1ncccc1C1CC1 | [N-]=[N+]=NC(=O)c1[nH+]cccc1C1CC1 | 945.8
- H: 3-cyclopropylpyridine, c1cncc(C2CC2)c1 | c1c[nH+]cc(C2CC2)c1 | 951.5
- methylthio: CSc1ncccc1C1CC1 | CSc1[nH+]cccc1C1CC1 | 951.6
- vinyl: C=Cc1ncccc1C1CC1 | C=Cc1[nH+]cccc1C1CC1 | 961.1
- dimethoxyphosphoryloxy: COP(=O)(OC)Oc1ncccc1C1CC1 | COP(=O)(OC)Oc1[nH+]cccc1C1CC1 | 972.6
- aminomethyl: NCc1ncccc1C1CC1 | NCc1[nH+]cccc1C1CC1 | 997.0

substituent: molecule | product | proton affinity (kJ/mol)
- cyano: C#CCOC(=O)NCC#N | C#CC[OH+]C(=O)NCC#N | 713.8
- bromo: C#CCOC(=O)NCBr | C#CC[OH+]C(=O)NCBr | 725.9
- mercapto: C#CCOC(=O)NCS | C#CC[OH+]C(=O)NCS | 738.5
- ethynyl: C#CCNC(=O)OCC#C | C#CCNC(=O)[OH+]CC#C | 748.7
- H: C#CCOC(=O)NC | C#CC[OH+]C(=O)NC | 755.3
- vinyl: C#CCOC(=O)NCC=C | C#CC[OH+]C(=O)NCC=C | 760.2
- methyl: C#CCOC(=O)NCC | C#CC[OH+]C(=O)NCC | 761.6
- isopropyl: C#CCOC(=O)NCC(C)C | C#CC[OH+]C(=O)NCC(C)C | 766.7
- cyclopropyl: C#CCOC(=O)NCC1CC1 | C#CC[OH+]C(=O)NCC1CC1 | 768.6
- tert-butyl: C#CCOC(=O)NCC(C)(C)C | C#CC[OH+]C(=O)NCC(C)(C)C | 768.7
- phenyl: C#CCOC(=O)NCc1ccccc1 | C#CC[OH+]C(=O)NCc1ccccc1 | 787.4
- benzyl: C#CCOC(=O)NCCc1ccccc1 | C#CC[OH+]C(=O)NCCc1ccccc1 | 805.5